Conformers, computed (isolated molecules, atoms numbered as in the SMILES, hydrogens last, ±0.004 eV)

**C#CCN[C@@H](C=O)C(C)(C)c1ccc2ncnnc2c1/C=N\O**

| conformer | shape | energy above the lowest (eV) |
| --- | --- | --- |
| 1 | C2-C3-N4-C5 65°; C3-N4-C5-C6 79°; N4-C5-C6-O7 12°; N4-C5-C8-C9 -56°; C5-C8-C11-C12 112° | 0.000 |
| 2 | C2-C3-N4-C5 -55°; C3-N4-C5-C6 128°; N4-C5-C6-O7 -1°; N4-C5-C8-C9 175°; C5-C8-C11-C12 79°; hydrogen bond N4-H···O7 2.11 Å | 0.069 |
| 3 | C2-C3-N4-C5 -56°; C3-N4-C5-C6 132°; N4-C5-C6-O7 -8°; N4-C5-C8-C9 38°; C5-C8-C11-C12 57°; hydrogen bond N4-H···O7 2.08 Å | 0.077 |
| 4 | C2-C3-N4-C5 -176°; C3-N4-C5-C6 87°; N4-C5-C6-O7 11°; N4-C5-C8-C9 -177°; C5-C8-C11-C12 82° | 0.172 |
| 5 | C2-C3-N4-C5 74°; C3-N4-C5-C6 87°; N4-C5-C6-O7 -123°; N4-C5-C8-C9 -174°; C5-C8-C11-C12 81° | 0.212 |

**C#CCN[C@@H]1[C@@H]2[C@H](O)C[C@@H]2[C@](/C=N/O)(C(C)=O)C[C@]1(C)CCO**

| conformer | shape | energy above the lowest (eV) |
| --- | --- | --- |
| 1 | C2-C3-N4-C5 -178°; C3-N4-C5-C6 -137°; C6-C7-O8-H31 -52°; C10-C11-C12-N13 172°; C12-N13-O14-H36 180°; hydrogen bond O8-H···N4 1.94 Å | 0.000 |
| 2 | C2-C3-N4-C5 -67°; C3-N4-C5-C6 -77°; C6-C7-O8-H31 176°; C10-C11-C12-N13 146°; C12-N13-O14-H36 178°; hydrogen bond N4-H···O8 2.08 Å; hydrogen bond O23-H···N4 1.85 Å | 0.086 |
| 3 | C2-C3-N4-C5 -54°; C3-N4-C5-C6 -71°; C6-C7-O8-H31 18°; C10-C11-C12-N13 144°; C12-N13-O14-H36 179°; hydrogen bond N4-H···O23 2.17 Å; hydrogen bond O8-H···N4 1.93 Å | 0.100 |
| 4 | C2-C3-N4-C5 90°; C3-N4-C5-C6 -72°; C6-C7-O8-H31 30°; C10-C11-C12-N13 -8°; C12-N13-O14-H36 -179°; hydrogen bond N4-H···O23 2.14 Å; hydrogen bond O8-H···N4 2.04 Å | 0.110 |
| 5 | C2-C3-N4-C5 -60°; C3-N4-C5-C6 -56°; C6-C7-O8-H31 100°; C10-C11-C12-N13 -20°; C12-N13-O14-H36 -178°; hydrogen bond N4-H···O23 1.93 Å; hydrogen bond O23-H···O8 1.91 Å | 0.166 |

**C#CCN[C@@H]1C[C@@H](F)C[C@@H](C(C)=O)S1**

| conformer | shape | energy above the lowest (eV) |
| --- | --- | --- |
| 1 | C2-C3-N4-C5 59°; C3-N4-C5-C6 -168°; C9-C10-C11-C12 83°; N4 on C5 axial; F8 on C7 equatorial; C11 on C10 equatorial | 0.000 |
| 2 | C2-C3-N4-C5 58°; C3-N4-C5-C6 -169°; C9-C10-C11-C12 53°; N4 on C5 axial; F8 on C7 equatorial; C11 on C10 equatorial | 0.007 |
| 3 | C2-C3-N4-C5 172°; C3-N4-C5-C6 -166°; C9-C10-C11-C12 180°; N4 on C5 axial; F8 on C7 equatorial; C11 on C10 equatorial | 0.014 |
| 4 | C2-C3-N4-C5 -174°; C3-N4-C5-C6 -171°; C9-C10-C11-C12 -55°; N4 on C5 equatorial; F8 on C7 axial; C11 on C10 axial | 0.051 |
| 5 | C2-C3-N4-C5 91°; C3-N4-C5-C6 -68°; C9-C10-C11-C12 -172°; N4 on C5 axial; F8 on C7 equatorial; C11 on C10 equatorial | 0.075 |

**C#CCN[C@@H]1C[C@H](F)C[C@H](C(C)=O)S1**

| conformer | shape | energy above the lowest (eV) |
| --- | --- | --- |
| 1 | C2-C3-N4-C5 -177°; C3-N4-C5-C6 -174°; C9-C10-C11-C12 171°; N4 on C5 equatorial; F8 on C7 equatorial; C11 on C10 equatorial | 0.000 |
| 2 | C2-C3-N4-C5 61°; C3-N4-C5-C6 -160°; C9-C10-C11-C12 -178°; N4 on C5 equatorial; F8 on C7 equatorial; C11 on C10 equatorial | 0.002 |
| 3 | C2-C3-N4-C5 65°; C3-N4-C5-C6 -173°; C9-C10-C11-C12 -54°; N4 on C5 equatorial; F8 on C7 equatorial; C11 on C10 equatorial | 0.020 |
| 4 | C2-C3-N4-C5 -176°; C3-N4-C5-C6 -174°; C9-C10-C11-C12 -54°; N4 on C5 equatorial; F8 on C7 equatorial; C11 on C10 equatorial | 0.034 |
| 5 | C2-C3-N4-C5 172°; C3-N4-C5-C6 -161°; C9-C10-C11-C12 180°; N4 on C5 equatorial; F8 on C7 equatorial; C11 on C10 equatorial | 0.082 |

**C#CCN[C@@H]1C[C@@H]([N+](=O)[O-])[C@@H](C(C)=O)O[C@@]1(C(C)C)S(C)(=O)=O**

| conformer | shape | energy above the lowest (eV) |
| --- | --- | --- |
| 1 | C2-C3-N4-C5 -51°; C3-N4-C5-C6 -67°; C6-C7-N8-O9 -54°; C7-C11-C12-C13 138°; O15-C16-C17-C18 29°; N4 on C5 equatorial; N8 on C7 axial; C12 on C11 equatorial; C17 on C16 axial; S20 on C16 equatorial; hydrogen bond N4-H···O23 2.05 Å | 0.000 |
| 2 | C2-C3-N4-C5 168°; C3-N4-C5-C6 -115°; C6-C7-N8-O9 141°; C7-C11-C12-C13 135°; O15-C16-C17-C18 152°; N4 on C5 equatorial; N8 on C7 axial; C12 on C11 equatorial; C17 on C16 axial; S20 on C16 equatorial | 0.193 |
| 3 | C2-C3-N4-C5 -48°; C3-N4-C5-C6 -59°; C6-C7-N8-O9 17°; C7-C11-C12-C13 -68°; O15-C16-C17-C18 29°; N4 on C5 equatorial; N8 on C7 axial; C12 on C11 equatorial; C17 on C16 axial; S20 on C16 equatorial; hydrogen bond N4-H···O23 2.03 Å | 0.231 |
| 4 | C2-C3-N4-C5 61°; C3-N4-C5-C6 -98°; C6-C7-N8-O9 94°; C7-C11-C12-C13 134°; O15-C16-C17-C18 53° | 0.272 |
| 5 | C2-C3-N4-C5 -170°; C3-N4-C5-C6 -72°; C6-C7-N8-O9 180°; C7-C11-C12-C13 -59°; O15-C16-C17-C18 29°; N4 on C5 equatorial; N8 on C7 axial; C12 on C11 equatorial; C17 on C16 axial; S20 on C16 equatorial; hydrogen bond N4-H···O23 2.08 Å | 0.307 |

**C#CCN[C@@H]1C[C@H]([N+](=O)[O-])[C@@H](C(C)=O)O[C@]1(C(C)C)S(C)(=O)=O**

| conformer | shape | energy above the lowest (eV) |
| --- | --- | --- |
| 1 | C2-C3-N4-C5 -69°; C3-N4-C5-C6 -75°; C6-C7-N8-O9 85°; C7-C11-C12-C13 172°; O15-C16-C17-C18 69°; N4 on C5 equatorial; N8 on C7 equatorial; C12 on C11 equatorial; C17 on C16 equatorial; S20 on C16 axial; hydrogen bond N4-H···O22 2.23 Å | 0.000 |
| 2 | C2-C3-N4-C5 55°; C3-N4-C5-C6 -98°; C6-C7-N8-O9 -94°; C7-C11-C12-C13 174°; O15-C16-C17-C18 69°; N4 on C5 equatorial; N8 on C7 equatorial; C12 on C11 equatorial; C17 on C16 equatorial; S20 on C16 axial | 0.005 |
| 3 | C2-C3-N4-C5 -173°; C3-N4-C5-C6 -60°; C6-C7-N8-O9 45°; C7-C11-C12-C13 -146°; O15-C16-C17-C18 70°; N4 on C5 equatorial; N8 on C7 equatorial; C12 on C11 equatorial; C17 on C16 equatorial; S20 on C16 axial; hydrogen bond N4-H···O22 2.17 Å | 0.148 |
| 4 | C2-C3-N4-C5 -54°; C3-N4-C5-C6 -71°; C6-C7-N8-O9 93°; C7-C11-C12-C13 165°; O15-C16-C17-C18 -65°; N4 on C5 equatorial; N8 on C7 equatorial; C12 on C11 equatorial; C17 on C16 equatorial; S20 on C16 axial | 0.157 |
| 5 | C2-C3-N4-C5 -170°; C3-N4-C5-C6 -75°; C6-C7-N8-O9 86°; C7-C11-C12-C13 -180°; O15-C16-C17-C18 -52°; N4 on C5 equatorial; N8 on C7 equatorial; C12 on C11 equatorial; C17 on C16 equatorial; S20 on C16 axial | 0.199 |